**Bond dissociation enthalpy by substituent, calculated (gas phase, 298.15 K, machine-learned potential, ±2 kJ/mol)**

substituent: molecule, product, bond dissociation enthalpy (kJ/mol)
tert-butyl: CC(C)(C)CC(O)CP(=O)(O)O, CC(C)(C)C[CH]O + [CH2]P(=O)(O)O, 371.4
methylthio: CSCC(O)CP(=O)(O)O, CSC[CH]O + [CH2]P(=O)(O)O, 371.5
nitro: O=[N+]([O-])CC(O)CP(=O)(O)O, O=[N+]([O-])C[CH]O + [CH2]P(=O)(O)O, 373.2
H: CC(O)CP(=O)(O)O, C[CH]O + [CH2]P(=O)(O)O, 373.8
methyl: CCC(O)CP(=O)(O)O, CC[CH]O + [CH2]P(=O)(O)O, 378.0
methoxy: COCC(O)CP(=O)(O)O, COC[CH]O + [CH2]P(=O)(O)O, 379.5
ethynyl: C#CCC(O)CP(=O)(O)O, C#CC[CH]O + [CH2]P(=O)(O)O, 379.7
dimethylamino: CN(C)CC(O)CP(=O)(O)O, CN(C)C[CH]O + [CH2]P(=O)(O)O, 388.2

vinyl: C=CCCCC, [CH2]C=C + [CH2]CC, 311.5
ethynyl: C#CCCCC, C#C[CH2] + [CH2]CC, 328.5
dimethylamino: CCCCN(C)C, [CH2]CC + [CH2]N(C)C, 337.2
methylthio: CCCCSC, [CH2]CC + [CH2]SC, 340.3
formyl: CCCCC=O, [CH2]CC + [CH2]C=O, 345.6
mercapto: CCCCS, [CH2]CC + [CH2]S, 347.9
acetamido: CCCCNC(C)=O, [CH2]CC + [CH2]NC(C)=O, 347.9
cyano: CCCCC#N, [CH2]CC + [CH2]C#N, 349.5
acetyl: CCCCC(C)=O, [CH2]CC + [CH2]C(C)=O, 351.0
methoxycarbonyl: CCCCC(=O)OC, [CH2]CC + [CH2]C(=O)OC, 359.8
carboxy: CCCCC(=O)O, [CH2]CC + [CH2]C(=O)O, 360.1
cyclopropyl: CCCCC1CC1, [CH2]CC + [CH2]C1CC1, 360.4
carbamoyl: CCCCC(N)=O, [CH2]CC + [CH2]C(N)=O, 360.8
methoxy: CCCCOC, [CH2]CC + [CH2]OC, 361.6
isopropyl: CCCCC(C)C, [CH2]CC + [CH2]C(C)C, 370.6
tert-butyl: CCCCC(C)(C)C, [CH2]CC + [CH2]C(C)(C)C, 370.7
chloro: CCCCCl, [CH2]CC + [CH2]Cl, 370.8
H: CCCC, [CH3] + [CH2]CC, 373.9
acetoxy: CCCCOC(C)=O, [CH2]CC + [CH2]OC(C)=O, 374.2
bromo: CCCCBr, [CH2]CC + [CH2]Br, 375.8
nitro: CCCC[N+](=O)[O-], [CH2]CC + [CH2][N+](=O)[O-], 380.8
fluoro: CCCCF, [CH2]CC + [CH2]F, 384.6
methylsulfonyl: CCCCS(C)(=O)=O, [CH2]CC + [CH2]S(C)(=O)=O, 388.0
trifluoromethyl: CCCCC(F)(F)F, [CH2]CC + [CH2]C(F)(F)F, 389.7

4-chlorophenyl: O=C(CC(O)c1ccc(Cl)cc1)C[N+](=O)[O-], O=C(C[C](O)c1ccc(Cl)cc1)C[N+](=O)[O-] + [H], 345.1
chloromethyl: O=C(CC(O)CCl)C[N+](=O)[O-], O=C(C[C](O)CCl)C[N+](=O)[O-] + [H], 390.2
methyl: CC(O)CC(=O)C[N+](=O)[O-], C[C](O)CC(=O)C[N+](=O)[O-] + [H], 391.2
hydroxymethyl: O=C(CC(O)CO)C[N+](=O)[O-], O=C(C[C](O)CO)C[N+](=O)[O-] + [H], 395.1
methylsulfonyl: CS(=O)(=O)C(O)CC(=O)C[N+](=O)[O-], CS(=O)(=O)[C](O)CC(=O)C[N+](=O)[O-] + [H], 397.3
H: O=C(CCO)C[N+](=O)[O-], O=C(C[CH]O)C[N+](=O)[O-] + [H], 401.3